Calculated conformers (gas phase, atoms numbered as in the SMILES, hydrogens last, from a machine-learned potential, ±0.1 kcal/mol):

**C=C[C@H](O)OC(=O)CCCO**

conformer,shape,energy above the lowest (kcal/mol)
1,C1-C2-C3-O4 -127°; C2-C3-O4-H16 173°; C2-C3-O5-C6 -176°; C3-O5-C6-O7 -2°; O5-C6-C8-C9 -164°; hydrogen bond O4-H···O7 2.13 Å; hydrogen bond O11-H···O7 2.25 Å,0.00
2,C1-C2-C3-O4 -128°; C2-C3-O4-H16 173°; C2-C3-O5-C6 -173°; C3-O5-C6-O7 5°; O5-C6-C8-C9 49°; hydrogen bond O4-H···O7 2.26 Å,0.75
3,C1-C2-C3-O4 -129°; C2-C3-O4-H16 173°; C2-C3-O5-C6 -171°; C3-O5-C6-O7 -7°; O5-C6-C8-C9 -41°; hydrogen bond O4-H···O7 2.15 Å,1.07
4,C1-C2-C3-O4 -10°; C2-C3-O4-H16 170°; C2-C3-O5-C6 -174°; C3-O5-C6-O7 -1°; O5-C6-C8-C9 -165°; hydrogen bond O4-H···O7 2.16 Å,1.32
5,C1-C2-C3-O4 -9°; C2-C3-O4-H16 171°; C2-C3-O5-C6 -173°; C3-O5-C6-O7 -2°; O5-C6-C8-C9 -58°; hydrogen bond O4-H···O7 2.15 Å,1.79

**OCc1ccc2nc(Br)[nH]c2c1**

conformer,shape,energy above the lowest (kcal/mol)
1,H13-O1-C2-C3 56°; O1-C2-C3-C4 -136°,0.00
2,H13-O1-C2-C3 179°; O1-C2-C3-C4 179°,0.47
3,H13-O1-C2-C3 171°; O1-C2-C3-C4 -43°,1.41

**O=C(Nc1cccnc1)[C@]1(/C=N\O)CCCOCC1**

conformer,shape,energy above the lowest (kcal/mol)
1,O1-C2-N3-C4 -1°; C2-N3-C4-C5 4°; O1-C2-C10-C11 -125°; C2-C10-C11-N12 -80°; C11-N12-O13-H26 180°; hydrogen bond N3-H···O13 1.90 Å,0.00
2,O1-C2-N3-C4 -1°; C2-N3-C4-C5 -1°; O1-C2-C10-C11 -128°; C2-C10-C11-N12 -77°; C11-N12-O13-H26 180°; hydrogen bond N3-H···O13 1.90 Å,0.22
3,O1-C2-N3-C4 -2°; C2-N3-C4-C5 -179°; O1-C2-C10-C11 -128°; C2-C10-C11-N12 -82°; C11-N12-O13-H26 -178°; hydrogen bond N3-H···O13 1.95 Å,1.24
4,O1-C2-N3-C4 6°; C2-N3-C4-C5 166°; O1-C2-C10-C11 -149°; C2-C10-C11-N12 52°; C11-N12-O13-H26 -179°,1.28
5,O1-C2-N3-C4 0°; C2-N3-C4-C5 2°; O1-C2-C10-C11 -129°; C2-C10-C11-N12 -82°; C11-N12-O13-H26 -178°; hydrogen bond N3-H···O13 1.92 Å,1.46